## Calculated reaction enthalpies from bond strengths (gas phase, 298.15 K, bond dissociation enthalpies in kJ/mol, from a machine-learned potential, ±2 kJ/mol)

COCCC1CC1 + water (O) → methanol (CO) + (2-hydroxyethyl)cyclopropane (OCCC1CC1): ΔH 22 kJ/mol
  broken: C-O in COCCC1CC1 350, O-H in water (O) 496
  formed: C-O in methanol (CO) 384, O-H in (2-hydroxyethyl)cyclopropane (OCCC1CC1) 440

COCCCC(C)(C)C + hydrogen fluoride (F) → COCCF + neopentane (CC(C)(C)C): ΔH 46 kJ/mol
  broken: C-C in COCCCC(C)(C)C 375, F-H in hydrogen fluoride (F) 570
  formed: C-F in COCCF 470, C-H in neopentane (CC(C)(C)C) 429

COCCCC(C)=O + chlorine (ClCl) → COCCCCl + acetyl chloride (CC(=O)Cl): ΔH -115 kJ/mol
  broken: C-C in COCCCC(C)=O 354, Cl-Cl in chlorine (ClCl) 242
  formed: C-Cl in COCCCCl 359, C-Cl in acetyl chloride (CC(=O)Cl) 352

COCCCC(C)C + chlorine (ClCl) → CC(C)Cl + COCCCCl: ΔH -109 kJ/mol
  broken: C-C in COCCCC(C)C 365, Cl-Cl in chlorine (ClCl) 242
  formed: C-Cl in CC(C)Cl 357, C-Cl in COCCCCl 359

COCCCC=O + methane (C) → COCC(C)CC=O + hydrogen ([H][H]): ΔH 48 kJ/mol
  broken: C-H in COCCCC=O 420, C-H in methane (C) 438
  formed: C-C in COCC(C)CC=O 375, H-H in hydrogen ([H][H]) 435

COCCCCCl + hydrogen peroxide (OO) → OCCl + COCCCO: ΔH -214 kJ/mol
  broken: C-C in COCCCCCl 374, O-O in hydrogen peroxide (OO) 210
  formed: C-O in OCCl 396, C-O in COCCCO 402